Computed reaction energies (isolated molecules, 298.15 K, ±0.7 kcal/mol):

reaction	type	ΔH (kcal/mol)
Nc1ccc(CSCC=O)cc1 + O[N+](=O)[O-] ⇌ Nc1ccc(CSCC=O)c([N+](=O)[O-])c1 + O	nitration of the aromatic ring with nitric acid	-26.3
Nc1ccc(CSCC=O)cc1 + C ⇌ CSCC=O + Cc1ccc(N)cc1	exchange of groups with methane	5.4
Nc1ccc(CSCC=O)cc1 + [H][H] ⇌ Nc1ccc(CSCCO)cc1	hydrogenation of the C=O bond	-17.6
Nc1ccc(CSCC=O)cc1 + CN ⇌ CN=CCSCc1ccc(N)cc1 + O	imine formation with methylamine	-5.3